Calculated positions (Å), a relaxed molecule. Atoms in the order of the SMILES, hydrogens last

## COCC[C@@H](N)OC(C)=O

23
COCC[C@@H](N)OC(C)=O
C 0.034 -0.667 -3.181
O -0.323 0.232 -2.159
C -1.261 -0.340 -1.271
C -1.563 0.667 -0.185
C -0.342 1.086 0.603
N -0.677 2.041 1.600
O 0.212 -0.160 1.147
C 1.450 -0.064 1.654
C 1.943 -1.392 2.145
O 2.075 0.968 1.706
H 0.490 -1.572 -2.768
H -0.838 -0.956 -3.775
H 0.752 -0.164 -3.821
H -0.852 -1.260 -0.840
H -2.179 -0.596 -1.811
H -2.302 0.242 0.499
H -1.992 1.566 -0.626
H 0.420 1.504 -0.048
H 0.147 2.346 2.096
H -1.352 1.675 2.256
H 1.266 -1.776 2.905
H 2.940 -1.279 2.555
H 1.954 -2.104 1.322